Isomers of C12H15ClN4O7, calculated (isolated molecules, 298.15 K, ±0.015 eV):

| isomer | enthalpy above the lowest of these (eV) |
| --- | --- |
| CC(=O)NCOc1c(/C(CO)=N\O)oc(/C=N/O)c1NC(=O)CCl | 0.000 |
| CC(=O)NCOc1c(/C(CO)=N/O)oc(/C=N/O)c1NC(=O)CCl | 0.008 |
| CC(=O)NCOc1c(/C(CO)=N\O)oc(/C=N\O)c1NC(=O)CCl | 0.040 |
| CC(=O)NCOc1c(/C(CO)=N/O)oc(/C=N\O)c1NC(=O)CCl | 0.095 |